# Calculated heats of reaction (isolated molecules, 298.15 K, machine-learned potential, ±0.6 kcal/mol)

reaction: type; heat of reaction (kcal/mol); ΔG (kcal/mol)
CCS + methane (C) -> ethane (CC) + methanethiol (CS): exchange of groups with methane; 3.5; 2.8
CCS + chlorine (ClCl) -> SCCCl + hydrogen chloride (Cl): chlorination of a saturated carbon; -28.5; -28.1
CCS + chlorine (ClCl) -> CC(S)Cl + hydrogen chloride (Cl): chlorination of a saturated carbon; -28.8; -28.2
CP(C)CCl + water (O) -> CP(C)CO + hydrogen chloride (Cl): exchange of chlorine for hydroxyl; 8.4; 8.7
CP(C)CCl + chlorine (ClCl) -> CP(CCl)CCl + hydrogen chloride (Cl): chlorination of a saturated carbon; -25.0; -24.7
CP(C)CCl + chlorine (ClCl) -> CP(C)C(Cl)Cl + hydrogen chloride (Cl): chlorination of a saturated carbon; -25.4; -24.9
CCCC=CCC#N + chlorine (ClCl) -> CCC(Cl)C=CCC#N + hydrogen chloride (Cl): chlorination of a saturated carbon; -30.4; -29.8
CCCC=CCC#N + hydrogen bromide (Br) -> CCCC(Br)CCC#N: addition of hydrogen bromide to the C=C bond; -18.6; -7.6
CCCC=CCC#N + 1,3-butadiene (C=CC=C) -> CCCC1CC=CCC1CC#N: Diels-Alder reaction with 1,3-butadiene; -39.7; -24.5
CCCC=CCC#N + water (O) -> CCCCC(O)CC#N: addition of water to the C=C bond; -10.6; 0.7
CCCC=CCC#N + methane (C) -> hydrogen cyanide (C#N) + CCC=CCCC: exchange of groups with methane; 9.6; 8.9
CCCC=CCC#N + hydrogen ([H][H]) -> CCCCCCC#N: hydrogenation of the C=C bond; -29.0; -20.5
CCCC=CCC#N + chlorine (ClCl) -> N#CCC=CCCCCl + hydrogen chloride (Cl): chlorination of a saturated carbon; -29.6; -28.6
CCCC=CCC#N + water (O) -> CCCC(O)CCC#N: addition of water to the C=C bond; -11.4; 0.0
C#CCOCC(C)(C)C + chlorine (ClCl) -> C#CCOC(Cl)C(C)(C)C + hydrogen chloride (Cl): chlorination of a saturated carbon; -34.4; -33.4
C#CCOCC(C)(C)C + hydrogen ([H][H]) -> C=CCOCC(C)(C)C: hydrogenation of the C#C bond to C=C; -42.2; -33.3
C#CCOCC(C)(C)C + chlorine (ClCl) -> C#CCOCC(C)(C)CCl + hydrogen chloride (Cl): chlorination of a saturated carbon; -29.4; -28.6
C#CCOCC(C)(C)C + methane (C) -> methoxymethylacetylene (C#CCOC) + neopentane (CC(C)(C)C): exchange of groups with methane; 5.6; 5.0
CCC=COC(C)=O + hydrogen bromide (Br) -> CCCC(Br)OC(C)=O: addition of hydrogen bromide to the C=C bond; -17.1; -6.2
CCC=COC(C)=O + water (O) -> CCCC(O)OC(C)=O: addition of water to the C=C bond; -18.9; -7.1
CCC=COC(C)=O + hydrogen bromide (Br) -> CCC(Br)COC(C)=O: addition of hydrogen bromide to the C=C bond; -17.6; -6.3
CCC=COC(C)=O + chlorine (ClCl) -> CC(=O)OC=CCCCl + hydrogen chloride (Cl): chlorination of a saturated carbon; -28.6; -28.0
CCC=COC(C)=O + methane (C) -> ethane (CC) + CC=COC(C)=O: exchange of groups with methane; 2.2; 1.3
CCC=COC(C)=O + bromine (BrBr) -> CCC(Br)C(Br)OC(C)=O: addition of bromine to the C=C bond; -28.3; -16.1
CCC=COC(C)=O + 1,3-butadiene (C=CC=C) -> CCC1CC=CCC1OC(C)=O: Diels-Alder reaction with 1,3-butadiene; -41.5; -26.3
CCC=COC(C)=O + hydrogen chloride (Cl) -> CCC(Cl)COC(C)=O: addition of hydrogen chloride to the C=C bond; -15.5; -4.4
NCc1cc(F)n[nH]1 + chlorine (ClCl) -> NCc1[nH]nc(F)c1Cl + hydrogen chloride (Cl): chlorination of the aromatic ring; -25.0; -24.7
NCc1cc(F)n[nH]1 + methane (C) -> methylamine (CN) + Cc1cc(F)n[nH]1: exchange of groups with methane; 5.2; 2.6
NCc1cc(F)n[nH]1 + nitric acid (O[N+](=O)[O-]) -> NCc1[nH]nc(F)c1[N+](=O)[O-] + water (O): nitration of the aromatic ring with nitric acid; -26.5; -25.1
NCc1cc(F)n[nH]1 + chlorine (ClCl) -> NC(Cl)c1cc(F)n[nH]1 + hydrogen chloride (Cl): chlorination of a saturated carbon; -32.8; -32.1
NC(Cl)Cl + water (O) -> NC(O)Cl + hydrogen chloride (Cl): exchange of chlorine for hydroxyl; -3.7; -3.1
NC(Cl)Cl + chlorine (ClCl) -> NC(Cl)(Cl)Cl + hydrogen chloride (Cl): chlorination of a saturated carbon; -23.2; -22.5
NCCCCC(=O)O + methane (C) -> CCCCC(=O)O + methylamine (CN): exchange of groups with methane; 4.6; 1.1
NCCCCC(=O)O + methylamine (CN) -> CNC(=O)CCCCN + water (O): condensation of the acid with methylamine; -6.9; -6.4
NCCCCC(=O)O + methanol (CO) -> COC(=O)CCCCN + water (O): esterification with methanol; -4.6; -4.8
NCCCCC(=O)O -> CCCCN + carbon dioxide (O=C=O): loss of carbon dioxide; -6.0; -18.3
NCCCCC(=O)O + chlorine (ClCl) -> NC(Cl)CCCC(=O)O + hydrogen chloride (Cl): chlorination of a saturated carbon; -36.0; -36.3
NCCCCC(=O)O + chlorine (ClCl) -> NCCC(Cl)CC(=O)O + hydrogen chloride (Cl): chlorination of a saturated carbon; -31.1; -31.8
NCCCCC(=O)O + methane (C) -> CCCC(=O)O + ethylamine (CCN): exchange of groups with methane; 2.9; -0.6